Computed deprotonation enthalpies of C=C(C)C(=N)CC(N)=O (isolated molecules, 298.15 K, ±0.02 eV)

ion formed: atom, deprotonation enthalpy (eV)
C=C(C)C(=N)[CH-]C(N)=O: C, 15.267
C=C(C)C(=N)CC([NH-])=O: N, 15.383